Computed conformers (isolated molecules, atoms numbered as in the SMILES, hydrogens last, from a machine-learned potential, ±0.4 kJ/mol)

O=C(Nc1nnns1)c1cc[nH]c1:

conformer,shape,ΔE (kJ/mol)
1,O1-C2-N3-C4 0°; C2-N3-C4-N5 180°; O1-C2-C9-C10 180°,0.0
2,O1-C2-N3-C4 0°; C2-N3-C4-N5 180°; O1-C2-C9-C10 1°,4.3

Fc1nc(/N=C/c2nnns2)nc2c1COCC2:

conformer,shape,ΔE (kJ/mol)
1,N3-C4-N5-C6 -149°; N5-C6-C7-N8 179°,0.0
2,N3-C4-N5-C6 -148°; N5-C6-C7-N8 -179°,0.0
3,N3-C4-N5-C6 -28°; N5-C6-C7-N8 178°,0.5
4,N3-C4-N5-C6 29°; N5-C6-C7-N8 2°,23.2
5,N3-C4-N5-C6 -146°; N5-C6-C7-N8 2°,23.9

Fc1nc(/N=C\c2nnns2)nc2c1COCC2:

conformer,shape,ΔE (kJ/mol)
1,N3-C4-N5-C6 -97°; N5-C6-C7-N8 175°,0.0
2,N3-C4-N5-C6 -94°; N5-C6-C7-N8 179°,0.4
3,N3-C4-N5-C6 93°; N5-C6-C7-N8 -1°,9.2
4,N3-C4-N5-C6 -94°; N5-C6-C7-N8 2°,9.9

O=C1OCC[C@H]1Oc1ccccc1:

conformer,shape,ΔE (kJ/mol)
1,C5-C6-O7-C8 -164°; C6-O7-C8-C9 164°,0.0
2,C5-C6-O7-C8 -154°; C6-O7-C8-C9 -24°,2.0
3,C5-C6-O7-C8 -80°; C6-O7-C8-C9 -179°,4.1
4,C5-C6-O7-C8 -79°; C6-O7-C8-C9 180°,5.3
5,C5-C6-O7-C8 51°; C6-O7-C8-C9 -100°,10.9

N#C[C@H]1CCS[C@H](CC(=O)c2ccccc2)C1:

conformer,shape,ΔE (kJ/mol)
1,S6-C7-C8-C9 167°; C7-C8-C9-O10 -4°; C8-C9-C11-C12 -178°; C2 on C3 axial; C8 on C7 equatorial,0.0
2,S6-C7-C8-C9 57°; C7-C8-C9-O10 -116°; C8-C9-C11-C12 -163°; C2 on C3 axial; C8 on C7 equatorial,4.5
3,S6-C7-C8-C9 -64°; C7-C8-C9-O10 -76°; C8-C9-C11-C12 174°; C2 on C3 axial; C8 on C7 equatorial,5.1
4,S6-C7-C8-C9 165°; C7-C8-C9-O10 -6°; C8-C9-C11-C12 6°; C2 on C3 equatorial; C8 on C7 axial,6.0

N#C[C@H]1CCS[C@@H](CC(=O)c2ccccc2)C1:

conformer,shape,ΔE (kJ/mol)
1,S6-C7-C8-C9 -165°; C7-C8-C9-O10 7°; C8-C9-C11-C12 -5°; C2 on C3 equatorial; C8 on C7 equatorial,0.0
2,S6-C7-C8-C9 -164°; C7-C8-C9-O10 -100°; C8-C9-C11-C12 1°; C2 on C3 equatorial; C8 on C7 equatorial,5.6
3,S6-C7-C8-C9 -78°; C7-C8-C9-O10 -18°; C8-C9-C11-C12 3°; C2 on C3 equatorial; C8 on C7 equatorial,6.3
4,S6-C7-C8-C9 -69°; C7-C8-C9-O10 -61°; C8-C9-C11-C12 -17°; C2 on C3 equatorial; C8 on C7 equatorial,7.0
5,S6-C7-C8-C9 -59°; C7-C8-C9-O10 114°; C8-C9-C11-C12 -20°; C2 on C3 equatorial; C8 on C7 equatorial,9.3